## Reaction enthalpies from bond strengths, computed (gas phase, 298.15 K, bond dissociation enthalpies in kcal/mol, ±0.5 kcal/mol)

CNS(=O)(=O)c1cccc(C(N)=O)c1 + CCl (chloromethane) → C (methane) + CNS(=O)(=O)c1cccc(C(N)=O)c1Cl; broken H-C in CNS(=O)(=O)c1cccc(C(N)=O)c1 112.6, C-Cl in CCl (chloromethane) 83.6; formed H-C in C (methane) 104.7, C-Cl in CNS(=O)(=O)c1cccc(C(N)=O)c1Cl 89.0; ΔH 196.2 - 193.7 = 2.5 kcal/mol

OCc1cnc(CO)nc1 + BrBr (bromine) → OCBr + OCc1cnc(Br)nc1; broken C-C in OCc1cnc(CO)nc1 100.3, Br-Br in BrBr (bromine) 46.0; formed C-Br in OCBr 68.7, C-Br in OCc1cnc(Br)nc1 77.8; ΔH 146.3 - 146.5 = -0.2 kcal/mol

[N-]=[N+]=CC(=O)CF + CCl (chloromethane) → CC=[N+]=[N-] + O=C(Cl)CF; broken C-C in [N-]=[N+]=CC(=O)CF 86.2, C-Cl in CCl (chloromethane) 83.6; formed C-C in CC=[N+]=[N-] 86.1, C-Cl in O=C(Cl)CF 83.6; ΔH 169.8 - 169.7 = 0.1 kcal/mol

Cc1cccc(CCS)c1 + F (hydrogen fluoride) → Cc1cccc(F)c1 + CCS; broken C-C in Cc1cccc(CCS)c1 102.5, F-H in F (hydrogen fluoride) 136.3; formed C-F in Cc1cccc(F)c1 126.6, C-H in CCS 100.6; ΔH 238.8 - 227.2 = 11.6 kcal/mol

FC(F)C1C=CC=CC=C1 + ClCl (chlorine) → ClC1C=CC=CC=C1 + FC(F)Cl; broken C-C in FC(F)C1C=CC=CC=C1 69.1, Cl-Cl in ClCl (chlorine) 57.8; formed C-Cl in ClC1C=CC=CC=C1 57.8, C-Cl in FC(F)Cl 86.2; ΔH 126.9 - 144.0 = -17.1 kcal/mol

C=COCB(O)O + O (water) → C=C(O)OCB(O)O + [H][H] (hydrogen); broken C-H in C=COCB(O)O 111.0, O-H in O (water) 118.6; formed C-O in C=C(O)OCB(O)O 113.5, H-H in [H][H] (hydrogen) 104.1; ΔH 229.6 - 217.6 = 12.0 kcal/mol

CSC1C=CC(c2ccccc2)C=C1 + N (ammonia) → NC1C=CC(c2ccccc2)C=C1 + CS (methanethiol); broken C-S in CSC1C=CC(c2ccccc2)C=C1 51.0, N-H in N (ammonia) 107.2; formed C-N in NC1C=CC(c2ccccc2)C=C1 62.2, S-H in CS (methanethiol) 86.1; ΔH 158.2 - 148.3 = 9.9 kcal/mol